**Vibrations (computed, gas phase, harmonic)**

**CCO/C=C/c1occc1CCN, C10H15NO2**

Harmonic vibrations (cm^-1): 36, 49, 75, 80, 114, 134, 163, 204, 234, 243, 279, 290, 326, 352, 387, 460, 501, 572, 620, 650, 711, 746, 818, 842, 846, 858, 862, 880, 885, 909, 927, 962, 1028, 1054, 1065, 1092, 1124, 1144, 1170, 1180, 1190, 1214, 1246, 1284, 1301, 1311, 1322, 1344, 1355, 1371, 1403, 1423, 1436, 1459, 1486, 1494, 1510, 1517, 1530, 1545, 1629, 1655, 1710, 2981, 3015, 3044, 3053, 3058, 3075, 3094, 3133, 3140, 3214, 3220, 3250, 3289, 3492, 3581
Zero-point energy: 6.524 eV
Entropy at 298.15 K (vibrations below 60 cm^-1 counted as 60): 488.5 J/(mol K)
Rotational constants (GHz): 1.153, 0.437, 0.337

**CCOCC(=O)[C@@H]1CCSC1, C8H14O2S**

Harmonic vibrations (cm^-1): 34, 46, 58, 84, 106, 128, 174, 176, 251, 264, 306, 375, 439, 491, 542, 577, 633, 704, 751, 811, 825, 895, 903, 916, 944, 980, 1018, 1039, 1071, 1079, 1115, 1149, 1173, 1184, 1193, 1201, 1236, 1254, 1259, 1304, 1306, 1309, 1354, 1366, 1393, 1409, 1445, 1486, 1492, 1494, 1499, 1509, 1510, 1534, 1770, 2980, 2991, 3025, 3042, 3043, 3052, 3065, 3067, 3084, 3110, 3127, 3133, 3137, 3140
Zero-point energy: 5.800 eV
Entropy at 298.15 K (vibrations below 60 cm^-1 counted as 60): 469.4 J/(mol K)
Rotational constants (GHz): 1.512, 0.514, 0.414

**CCOCC(=O)COC(=O)Cc1nn[nH]n1, C8H12N4O4**

Harmonic vibrations (cm^-1): 19, 22, 29, 49, 64, 70, 88, 112, 137, 192, 255, 275, 289, 299, 324, 346, 371, 412, 456, 565, 585, 598, 613, 700, 736, 749, 817, 829, 832, 854, 895, 938, 947, 1040, 1054, 1061, 1070, 1094, 1136, 1136, 1159, 1189, 1190, 1198, 1204, 1228, 1266, 1282, 1303, 1321, 1365, 1370, 1385, 1407, 1409, 1447, 1451, 1461, 1478, 1493, 1500, 1509, 1540, 1560, 1793, 1811, 2999, 3028, 3039, 3052, 3083, 3086, 3089, 3133, 3136, 3137, 3145, 3662
Zero-point energy: 5.949 eV
Entropy at 298.15 K (vibrations below 60 cm^-1 counted as 60): 543.4 J/(mol K)
Rotational constants (GHz): 1.021, 0.236, 0.214

**CCOCC(=O)N[C@@H]1C[C@@H](OC)[C@@](C)(NCc2cncnn2)C1, C15H25N5O3**

Harmonic vibrations (cm^-1): 13, 16, 22, 28, 44, 53, 74, 77, 88, 96, 113, 124, 146, 174, 186, 193, 222, 225, 236, 261, 265, 311, 334, 343, 372, 381, 386, 418, 443, 460, 464, 507, 512, 530, 538, 611, 631, 639, 644, 710, 736, 782, 809, 818, 833, 856, 865, 871, 891, 925, 931, 941, 954, 972, 1000, 1012, 1014, 1033, 1042, 1044, 1055, 1079, 1091, 1100, 1114, 1114, 1139, 1139, 1157, 1178, 1187, 1188, 1208, 1211, 1218, 1244, 1252, 1254, 1263, 1283, 1287, 1293, 1301, 1333, 1337, 1345, 1361, 1364, 1373, 1389, 1397, 1404, 1411, 1420, 1423, 1444, 1474, 1480, 1484, 1486, 1497, 1501, 1503, 1504, 1510, 1512, 1517, 1520, 1531, 1549, 1565, 1614, 1742, 3002, 3007, 3011, 3016, 3040, 3046, 3056, 3057, 3066, 3072, 3074, 3077, 3091, 3108, 3112, 3117, 3124, 3126, 3133, 3137, 3142, 3192, 3209, 3496, 3617
Zero-point energy: 11.140 eV
Entropy at 298.15 K (vibrations below 60 cm^-1 counted as 60): 687.3 J/(mol K)
Rotational constants (GHz): 0.518, 0.101, 0.090

**CCOCC(=O)N[C@@H]1C[C@H](OC)[C@@](C)(NCc2cncnn2)C1, C15H25N5O3**

Harmonic vibrations (cm^-1): 15, 17, 22, 26, 50, 51, 65, 76, 82, 100, 105, 143, 148, 163, 180, 204, 216, 232, 237, 248, 269, 319, 324, 342, 356, 374, 381, 413, 452, 461, 473, 495, 514, 538, 551, 589, 619, 637, 642, 680, 711, 776, 789, 809, 824, 849, 868, 870, 894, 931, 937, 953, 972, 1001, 1010, 1013, 1022, 1030, 1042, 1043, 1059, 1077, 1083, 1091, 1114, 1126, 1138, 1147, 1162, 1165, 1184, 1191, 1206, 1211, 1222, 1237, 1245, 1269, 1278, 1292, 1292, 1301, 1307, 1322, 1338, 1347, 1364, 1371, 1376, 1402, 1404, 1406, 1417, 1420, 1424, 1445, 1480, 1482, 1483, 1488, 1498, 1499, 1501, 1504, 1505, 1512, 1514, 1518, 1520, 1549, 1567, 1616, 1742, 2985, 3004, 3012, 3019, 3042, 3047, 3050, 3055, 3058, 3064, 3070, 3083, 3092, 3114, 3114, 3118, 3119, 3125, 3129, 3136, 3143, 3185, 3208, 3484, 3625
Zero-point energy: 11.136 eV
Entropy at 298.15 K (vibrations below 60 cm^-1 counted as 60): 689.7 J/(mol K)
Rotational constants (GHz): 0.369, 0.114, 0.102

**CCOCC(=O)N[C@@H]1C[C@H](OC)[C@](C)(NCc2cncnn2)C1, C15H25N5O3**

Harmonic vibrations (cm^-1): 7, 16, 18, 32, 36, 57, 67, 88, 101, 110, 122, 128, 137, 183, 208, 217, 223, 239, 262, 273, 279, 323, 339, 355, 373, 377, 382, 426, 444, 458, 478, 495, 509, 548, 551, 590, 639, 643, 661, 674, 755, 768, 792, 807, 822, 845, 849, 872, 905, 911, 927, 943, 963, 983, 997, 1004, 1020, 1028, 1030, 1040, 1044, 1061, 1081, 1105, 1108, 1110, 1139, 1159, 1163, 1167, 1175, 1185, 1208, 1213, 1220, 1238, 1243, 1257, 1259, 1275, 1285, 1289, 1304, 1330, 1332, 1348, 1359, 1372, 1382, 1387, 1401, 1410, 1411, 1416, 1423, 1443, 1476, 1482, 1483, 1492, 1497, 1499, 1502, 1502, 1508, 1515, 1518, 1522, 1532, 1561, 1564, 1615, 1740, 3008, 3010, 3018, 3024, 3040, 3047, 3055, 3060, 3066, 3074, 3080, 3098, 3106, 3118, 3120, 3122, 3124, 3125, 3132, 3134, 3135, 3169, 3206, 3526, 3616
Zero-point energy: 11.150 eV
Entropy at 298.15 K (vibrations below 60 cm^-1 counted as 60): 677.7 J/(mol K)
Rotational constants (GHz): 0.464, 0.135, 0.122